Reaction thermochemistry, calculated (gas phase, 298.15 K, ±2 kJ/mol)

{"reaction": "CC + COC(C)(C)CC=O → COC(C)(C)CC(C)=O + C", "type": "reverse of the exchange of groups with methane", "delta_h_kj_per_mol": -40.6, "gibbs_energy_of_reaction_kj_per_mol": -34.3, "log10_k": 6.0}
{"reaction": "CC(C)C + COC(C)(C)C → COC(C)(C)CC(C)C + C", "type": "reverse of the exchange of groups with methane", "delta_h_kj_per_mol": -2.5, "gibbs_energy_of_reaction_kj_per_mol": 6.3, "log10_k": -1.1}
{"reaction": "COC(C)(C)CCO → COC(C)(C)CC=O + [H][H]", "type": "reverse of the hydrogenation of the C=O bond", "delta_h_kj_per_mol": 77.7, "gibbs_energy_of_reaction_kj_per_mol": 35.4, "log10_k": -6.2}
{"reaction": "CCC(C)(C)OC + CO → COC(C)(C)CCO + C", "type": "reverse of the exchange of groups with methane", "delta_h_kj_per_mol": -30.4, "gibbs_energy_of_reaction_kj_per_mol": -18.5, "log10_k": 3.2}
{"reaction": "CCF + COC(C)C → COC(C)(C)CF + C", "type": "reverse of the exchange of groups with methane", "delta_h_kj_per_mol": -17.4, "gibbs_energy_of_reaction_kj_per_mol": -7.4, "log10_k": 1.3}
{"reaction": "CC + COC(C)CN(C)C → COC(C)(C)CN(C)C + C", "type": "reverse of the exchange of groups with methane", "delta_h_kj_per_mol": -19.3, "gibbs_energy_of_reaction_kj_per_mol": -11.6, "log10_k": 2.0}